**Computed bond dissociation enthalpies (isolated molecules, 298.15 K, machine-learned potential, ±0.4 kcal/mol)**

**CCCC(C)C(C)(C)C**

bond: radicals formed | bond dissociation enthalpy (kcal/mol)
C-C: methyl radical ([CH3]) + [CH2]CC(C)C(C)(C)C | 88.4
C-C: ethyl radical ([CH2]C) + [CH2]C(C)C(C)(C)C | 86.7
C-C: [CH2]CC + C[CH]C(C)(C)C | 84.8
C-C: CCC[CH]C(C)(C)C + methyl radical ([CH3]) | 85.6
C-C: C[CH]CCC + tert-butyl radical (C[C](C)C) | 81.3
C-C: CCCC(C)[C](C)C + methyl radical ([CH3]) | 84.3
C-H: [CH2]CCC(C)C(C)(C)C + hydrogen atom ([H]) | 101.0
C-H: C[CH]CC(C)C(C)(C)C + hydrogen atom ([H]) | 97.7
C-H: CC[CH]C(C)C(C)(C)C + hydrogen atom ([H]) | 97.6
C-H: CCC[C](C)C(C)(C)C + hydrogen atom ([H]) | 96.2
C-H: [CH2]C(CCC)C(C)(C)C + hydrogen atom ([H]) | 99.9
C-H: [CH2]C(C)(C)C(C)CCC + hydrogen atom ([H]) | 101.4

**CCCC(C)C(F)(F)F**

C-C: methyl radical ([CH3]) + [CH2]CC(C)C(F)(F)F | 89.2
C-C: ethyl radical ([CH2]C) + [CH2]C(C)C(F)(F)F | 89.2
C-C: [CH2]CC + C[CH]C(F)(F)F | 89.8
C-C: CCC[CH]C(F)(F)F + methyl radical ([CH3]) | 90.7
C-C: C[CH]CCC + F[C](F)F | 99.9
C-F: CCCC(C)[C](F)F + fluorine atom ([F]) | 127.5
C-H: [CH2]CCC(C)C(F)(F)F + hydrogen atom ([H]) | 101.3
C-H: C[CH]CC(C)C(F)(F)F + hydrogen atom ([H]) | 98.4
C-H: CC[CH]C(C)C(F)(F)F + hydrogen atom ([H]) | 99.3
C-H: CCC[C](C)C(F)(F)F + hydrogen atom ([H]) | 98.7
C-H: [CH2]C(CCC)C(F)(F)F + hydrogen atom ([H]) | 102.4

**CCCC(C)C(N)=O**

C-C: methyl radical ([CH3]) + [CH2]CC(C)C(N)=O | 89.9
C-C: ethyl radical ([CH2]C) + [CH2]C(C)C(N)=O | 89.7
C-C: [CH2]CC + C[CH]C(N)=O | 82.7
C-C: CCC[CH]C(N)=O + methyl radical ([CH3]) | 83.6
C-C: C[CH]CCC + N[C]=O | 86.1
C-N: CCCC(C)[C]=O + amino radical ([NH2]) | 98.5
C-H: [CH2]CCC(C)C(N)=O + hydrogen atom ([H]) | 101.8
C-H: C[CH]CC(C)C(N)=O + hydrogen atom ([H]) | 99.0
C-H: CC[CH]C(C)C(N)=O + hydrogen atom ([H]) | 100.0
C-H: CCC[C](C)C(N)=O + hydrogen atom ([H]) | 91.8
C-H: [CH2]C(CCC)C(N)=O + hydrogen atom ([H]) | 102.1
N-H: CCCC(C)C([NH])=O + hydrogen atom ([H]) | 112.1

**CCCC(C)C=O**

C-C: methyl radical ([CH3]) + [CH2]CC(C)C=O | 89.6
C-C: ethyl radical ([CH2]C) + [CH2]C(C)C=O | 88.6
C-C: [CH2]CC + C[CH]C=O | 78.2
C-C: CCC[CH]C=O + methyl radical ([CH3]) | 79.4
C-C: C[CH]CCC + formyl radical ([CH]=O) | 82.0
C-H: [CH2]CCC(C)C=O + hydrogen atom ([H]) | 101.6
C-H: C[CH]CC(C)C=O + hydrogen atom ([H]) | 98.5
C-H: CC[CH]C(C)C=O + hydrogen atom ([H]) | 98.2
C-H: CCC[C](C)C=O + hydrogen atom ([H]) | 85.9
C-H: [CH2]C(C=O)CCC + hydrogen atom ([H]) | 101.4
C-H: CCCC(C)[C]=O + hydrogen atom ([H]) | 88.7

**CCCC(C)CC**

C-C: methyl radical ([CH3]) + [CH2]CC(C)CC | 89.1
C-C: ethyl radical ([CH2]C) + [CH2]C(C)CC | 88.0
C-C: [CH2]CC + C[CH]CC | 86.5
C-C: CC[CH]CCC + methyl radical ([CH3]) | 87.4
C-C: C[CH]CCC + ethyl radical ([CH2]C) | 86.2
C-C: [CH2]C(C)CCC + methyl radical ([CH3]) | 88.9
C-H: [CH2]CCC(C)CC + hydrogen atom ([H]) | 101.4
C-H: C[CH]CC(C)CC + hydrogen atom ([H]) | 98.2
C-H: CC[CH]C(C)CC + hydrogen atom ([H]) | 98.4
C-H: CCC[C](C)CC + hydrogen atom ([H]) | 96.7
C-H: [CH2]C(CC)CCC + hydrogen atom ([H]) | 101.1
C-H: C[CH]C(C)CCC + hydrogen atom ([H]) | 98.1
C-H: [CH2]CC(C)CCC + hydrogen atom ([H]) | 100.8

**CCCC(C)CO**

C-C: methyl radical ([CH3]) + [CH2]CC(C)CO | 89.2
C-C: ethyl radical ([CH2]C) + [CH2]C(C)CO | 87.9
C-C: [CH2]CC + C[CH]CO | 87.4
C-C: CCC[CH]CO + methyl radical ([CH3]) | 88.6
C-C: C[CH]CCC + [CH2]O | 84.6
C-O: [CH2]C(C)CCC + hydroxyl radical ([OH]) | 94.2
C-H: [CH2]CCC(C)CO + hydrogen atom ([H]) | 101.4
C-H: C[CH]CC(C)CO + hydrogen atom ([H]) | 98.4
C-H: CC[CH]C(C)CO + hydrogen atom ([H]) | 99.0
C-H: CCC[C](C)CO + hydrogen atom ([H]) | 96.9
C-H: [CH2]C(CO)CCC + hydrogen atom ([H]) | 101.1
C-H: CCCC(C)[CH]O + hydrogen atom ([H]) | 95.2
O-H: CCCC(C)C[O] + hydrogen atom ([H]) | 104.4

**CCCC(C)N**

C-C: methyl radical ([CH3]) + [CH2]CC(C)N | 88.7
C-C: ethyl radical ([CH2]C) + [CH2]C(C)N | 89.0
C-C: [CH2]CC + C[CH]N | 82.2
C-C: CCC[CH]N + methyl radical ([CH3]) | 83.3
C-N: C[CH]CCC + amino radical ([NH2]) | 85.9
C-H: [CH2]CCC(C)N + hydrogen atom ([H]) | 101.5
C-H: C[CH]CC(C)N + hydrogen atom ([H]) | 98.0
C-H: CC[CH]C(C)N + hydrogen atom ([H]) | 99.5
C-H: CCC[C](C)N + hydrogen atom ([H]) | 91.3
C-H: [CH2]C(N)CCC + hydrogen atom ([H]) | 102.2
N-H: CCCC(C)[NH] + hydrogen atom ([H]) | 100.8

**CCCC(C)N(C)C**

C-C: methyl radical ([CH3]) + [CH2]CC(C)N(C)C | 89.0
C-C: ethyl radical ([CH2]C) + [CH2]C(C)N(C)C | 88.1
C-C: [CH2]CC + C[CH]N(C)C | 79.9
C-C: CCC[CH]N(C)C + methyl radical ([CH3]) | 80.6
C-N: C[CH]CCC + C[N]C | 76.9
C-N: CCCC(C)[N]C + methyl radical ([CH3]) | 76.2
C-H: [CH2]CCC(C)N(C)C + hydrogen atom ([H]) | 101.3
C-H: C[CH]CC(C)N(C)C + hydrogen atom ([H]) | 98.8
C-H: CC[CH]C(C)N(C)C + hydrogen atom ([H]) | 98.6
C-H: CCC[C](C)N(C)C + hydrogen atom ([H]) | 91.5
C-H: [CH2]C(CCC)N(C)C + hydrogen atom ([H]) | 101.8
C-H: [CH2]N(C)C(C)CCC + hydrogen atom ([H]) | 91.3